Proton affinities, computed (gas phase, 298.15 K, ±0.02 eV)

C=C(O)C[SiH3]

ion formed	atom	proton affinity (eV)
C=C([OH2+])C[SiH3]	O	7.786

CCC(C)OC(C)=O

ion formed	atom	proton affinity (eV)
CCC(C)OC(C)=[OH+]	O	8.759
CCC(C)[OH+]C(C)=O	O	7.969

NS(=O)(=O)c1cc[nH]c1

ion formed	atom	proton affinity (eV)
NS(=O)(=[OH+])c1cc[nH]c1	O	8.690

O=NCCS

ion formed	atom	proton affinity (eV)
O=NCC[SH2+]	S	8.000

O=C(O)CC1C=CC1

ion formed	atom	proton affinity (eV)
OC(=[OH+])CC1C=CC1	O	8.645